## Proton affinities (calculated, isolated molecules, 298.15 K, ±1.8 kJ/mol)

### BrCCc1ccncc1

ion formed,atom,proton affinity (kJ/mol)
BrCCc1cc[nH+]cc1,N,944

### C#CCCC#N

ion formed,atom,proton affinity (kJ/mol)
C#CCCC#[NH+],N,791

### C#CCCC(C)=O

ion formed,atom,proton affinity (kJ/mol)
C#CCCC(C)=[OH+],O,845